Calculated enthalpies of isomers (gas phase, 298.15 K)

C11H17NO3 (±0.7 kcal/mol):

isomer,relative enthalpy (kcal/mol)
COCC[C@@](N)(O)c1ccc(OC)cc1,0.0
C=C[C@@H](NC(C)=O)OC/C=C\CC(C)=O,6.3
C=C[C@@H](CC(C)=O)OC/C=C/NC(C)=O,8.6

C6H9NO (±0.18 kcal/mol):

isomer,relative enthalpy (kcal/mol)
C#CC[C@@H]1C[N@@]1CO,0.0
C#CC[C@@H]1C[N@]1CO,3.2

C15H22N4OS2 (±0.9 kcal/mol):

isomer,relative enthalpy (kcal/mol)
CC(=O)c1ncnc(S[C@@H]2CCS[C@@H]3CCCCN[C@H]3C2)n1,0.0
O[C@@H](c1cncnc1)[C@@]12SCNC[C@@H]1N[C@H]1CCSCC[C@@H]12,4.9
N#CN1CCCCCC[C@@H]1[C@@H](O)[C@@H]1CCCSc2snnc21,25.8

C10H22NOP (±0.6 kcal/mol):

isomer,relative enthalpy (kcal/mol)
CO/C(CP(C)C)=N/CC(C)(C)C,0.0
CO/C(CC(C)(C)C)=N/CP(C)C,3.1
CCO[C@@H]1CCC[C@@H]1NCP(C)C,9.4
C[C@@H](OC1(P(C)C)CCC1)N(C)C,28.4

C7H8BrNO2Si (±0.5 kcal/mol):

isomer,relative enthalpy (kcal/mol)
O=[N+]([O-])c1ccc(C[SiH2]Br)cc1,0.0
O=[N+]([O-])c1ccc([SiH2]CBr)cc1,30.5

C12H14N8S3 (±0.3 kcal/mol):

isomer,relative enthalpy (kcal/mol)
C[C@@H](c1ncn[nH]1)n1nnc2c1SCC[C@@H]2CSc1csnn1,0.0
C[C@@H](c1ncn[nH]1)n1nnc2c1SCC[C@H]2CSc1csnn1,3.8

C11H18FN3O (±0.3 kcal/mol):

isomer,relative enthalpy (kcal/mol)
N[C@]1(/C=C/C=O)[C@H](F)C[C@@H]2CNCC[C@]21N,0.0
N[C@]1(/C=C/C=O)[C@@H](F)C[C@@H]2CNCC[C@]21N,0.4
N[C@@]1(/C=C\C=O)[C@@H](F)C[C@H]2CNCC[C@]21N,0.7
N[C@@]1(/C=C\C=O)[C@H](F)C[C@H]2CNCC[C@]21N,4.1

C6H6F2N2O2 (±0.5 kcal/mol):

isomer,relative enthalpy (kcal/mol)
O=C(O)Cc1cc(C(F)F)n[nH]1,0.0
COC(=O)c1cncn1C(F)F,3.4
COC(=O)n1cncc1C(F)F,5.3
CC(=O)Oc1cc(C(F)F)n[nH]1,12.6
COC(=O)n1cc(C(F)F)cn1,16.2